# Bond lengths and angles of FCCCl (calculated, gas phase, atoms numbered as in the SMILES, hydrogens last)

bond: length (Å)
F1-C2: 1.385
C2-C3: 1.509
C3-Cl4: 1.779

angle: value (degrees)
F1-C2-C3: 108.1
C2-C3-Cl4: 108.6